**Isomers, computed (isolated molecules, 298.15 K, ±0.01 eV)**

C9H18N2:

{"isomer": "C1CN[C@@H]2CCNCC[C@H]2C1", "relative_enthalpy_ev": 0.000}
{"isomer": "C1CN[C@@H]2CCNCC[C@@H]2C1", "relative_enthalpy_ev": 0.048}

C8H13FO:

{"isomer": "COC[C@@H]1C[C@@H]1/C=C/CF", "relative_enthalpy_ev": 0.000}
{"isomer": "COC[C@@H]1C[C@H]1/C=C/CF", "relative_enthalpy_ev": 0.006}
{"isomer": "COC[C@@H]1C[C@H]1/C=C\\CF", "relative_enthalpy_ev": 0.028}
{"isomer": "COC[C@@H]1C[C@@H]1/C=C\\CF", "relative_enthalpy_ev": 0.056}

C12H16N2O2:

{"isomer": "CO/C(CC(C)=O)=N/Cc1ccc(N)cc1", "relative_enthalpy_ev": 0.000}
{"isomer": "CO/C(CC(C)=O)=N\\Cc1ccc(N)cc1", "relative_enthalpy_ev": 0.194}

C4H7NO3:

{"isomer": "CNC(=O)CC(=O)O", "relative_enthalpy_ev": 0.000}
{"isomer": "N=C(O)CCC(=O)O", "relative_enthalpy_ev": 0.245}
{"isomer": "COC(=O)CC(=N)O", "relative_enthalpy_ev": 0.748}
{"isomer": "NCCC(=O)C(=O)O", "relative_enthalpy_ev": 0.804}
{"isomer": "O=CCC(=O)NCO", "relative_enthalpy_ev": 0.922}
{"isomer": "O=C(CCO)/N=C\\O", "relative_enthalpy_ev": 0.997}
{"isomer": "O=CCNC(=O)CO", "relative_enthalpy_ev": 1.067}
{"isomer": "CCC(=O)C[N+](=O)[O-]", "relative_enthalpy_ev": 3.751}